## Enthalpies of isomers of C10H13N3S (computed, isolated molecules, 298.15 K, from a machine-learned potential, ±0.2 kcal/mol)

{"isomer": "c1cnc(C[C@H]2CCC[C@@H]3S[C@@H]23)nn1", "relative_enthalpy_kcal_per_mol": 27.1}
{"isomer": "c1cnc(C[C@H]2CCC[C@H]3S[C@H]23)nn1", "relative_enthalpy_kcal_per_mol": 25.1}
{"isomer": "c1cnc(C[C@H]2CCC[C@@H]3S[C@H]23)nn1", "relative_enthalpy_kcal_per_mol": 0.1}
{"isomer": "c1cnc(C[C@H]2CCC[C@H]3S[C@@H]23)nn1", "relative_enthalpy_kcal_per_mol": 0.0}